## Calculated bonds broken and formed (gas phase, 298.15 K, bond dissociation enthalpies in kJ/mol, from a machine-learned potential, ±2 kJ/mol)

CCc1cocc1[N+](=O)[O-] + Cl (hydrogen chloride) -> CCCl (chloroethane) + O=[N+]([O-])c1ccoc1
Broken: C-C in CCc1cocc1[N+](=O)[O-] 472.2, Cl-H in Cl (hydrogen chloride) 431.1
Formed: C-Cl in CCCl (chloroethane) 354.2, C-H in O=[N+]([O-])c1ccoc1 513.5
ΔH = 903.3 - 867.7 = 35.6 kJ/mol